## Calculated geometry (gas phase, Å, at the energy minimum)

34
C11H21NS
H -0.74 1.79 2.57
H 1.71 -2.38 2.32
H -0.64 -3.40 0.09
H 0.96 0.14 -0.86
H -1.59 -2.69 -1.82
C 1.96 2.50 0.13
C -1.75 -0.58 -1.61
H -0.21 -0.65 2.43
H -2.50 -0.46 -0.82
H -1.01 2.72 1.10
H 1.25 -3.60 1.35
C -0.36 0.68 0.75
H 1.30 2.26 -1.89
H 2.67 1.67 0.12
H 1.29 -1.65 0.00
C 0.34 -0.44 1.51
C -1.00 -1.90 -1.37
C 0.52 -1.77 0.77
H -0.41 0.67 -2.73
H -1.62 -2.10 0.70
C 0.18 0.89 -0.69
H -2.33 -0.68 -2.53
H -1.42 0.40 0.67
C -0.36 1.98 1.56
C -0.90 0.68 -1.75
H -1.57 1.55 -1.74
S 1.28 2.70 1.81
H -0.05 -1.89 -1.92
H 0.12 3.05 -0.86
H 1.33 -0.08 1.82
C -0.74 -2.31 0.09
N 0.93 -2.74 1.79
H 2.50 3.41 -0.10
C 0.86 2.24 -0.89

Structure: N[C@H]1CCCC[C@H]2CCSC[C@@H]2C1

35
C12H19N3O
H -1.96 3.32 -0.68
H -1.04 2.62 1.35
C 0.35 -0.01 -0.46
H 2.49 -0.95 -2.01
H 0.93 -2.03 -0.88
H -3.10 -3.05 1.14
H 1.46 2.20 -2.89
H -1.81 1.76 -1.45
H 0.04 -3.08 4.05
N 0.46 -2.30 2.19
C 0.12 0.93 0.73
H -2.01 1.25 0.83
H 2.15 1.04 -0.88
C -0.04 -2.03 0.99
H 0.70 3.31 -0.74
C 1.32 0.63 -1.47
O 2.19 -1.24 0.53
H 2.22 0.10 -3.22
H 0.02 0.36 1.66
N 1.78 -0.37 -2.44
C -0.37 -2.87 3.07
C 0.68 1.77 -2.26
N -1.28 -2.28 0.58
C 0.89 -1.37 -0.00
H -0.60 -0.23 -0.96
H -0.22 3.69 -2.18
C -2.09 -2.85 1.47
H 2.16 -1.57 1.43
C -1.29 2.46 -0.79
C 0.01 2.89 -1.47
H -2.34 -3.63 3.47
C -1.68 -3.17 2.76
C -1.11 1.83 0.59
H -0.06 1.33 -2.94
H 1.01 1.54 0.86

Structure: N[C@H]1CCCCC[C@@H]1[C@@H](O)c1ncccn1

36
C12H19N3O2
C -1.36 -2.73 -1.01
C -0.17 -1.92 -0.49
C 2.98 1.24 1.57
C 0.95 1.50 0.11
C -2.19 -2.09 -2.12
H -0.41 -0.02 -1.46
O 0.32 2.25 -0.60
C 3.89 2.12 2.10
N 0.30 -2.38 0.82
H -3.99 -0.96 -2.41
N 2.06 1.97 0.84
N 0.68 0.19 0.26
C -1.80 -0.02 0.15
H 0.68 -2.05 -1.18
H 4.74 1.85 2.72
H -2.65 -2.89 -2.71
H 2.94 0.17 1.65
H -2.48 0.79 -1.70
H -2.11 -0.73 0.92
H -2.02 -2.93 -0.16
C 3.51 3.42 1.67
C -3.31 -1.20 -1.59
C -2.87 0.11 -0.93
H -0.48 -2.48 1.45
H 1.13 -0.39 0.95
H 0.72 -3.30 0.74
H -1.55 -1.54 -2.81
H 1.80 4.04 0.38
C -0.44 -0.41 -0.44
H -3.75 0.59 -0.51
H 4.89 4.42 2.51
H -3.89 -1.78 -0.87
O 4.14 4.60 1.96
C 2.39 3.31 0.90
H -0.98 -3.70 -1.33
H -1.68 0.95 0.63

Structure: N[C@H]1CCCCC[C@H]1NC(=O)n1ccc(O)c1

37
C11H19F3N2O2
C -2.04 2.25 0.08
H -2.96 2.52 0.57
H -3.02 0.99 -1.14
C 1.32 2.65 1.09
F 2.36 2.03 1.66
H -1.21 -0.62 -0.63
O 0.71 1.91 0.16
H 2.16 0.81 -1.17
H -0.72 -3.36 1.55
C -0.20 0.81 0.50
C -0.44 0.12 -0.85
F 0.51 3.03 2.08
C -0.42 -1.30 1.97
H -0.29 -2.49 -1.80
H 0.07 -1.69 2.87
H -1.39 -2.34 0.32
H -1.40 3.13 -0.04
H 1.62 -2.35 0.58
N -2.31 1.70 -1.22
C -0.52 -2.46 0.96
N 2.06 -0.20 -1.07
H -1.38 0.61 -2.73
H 0.85 -3.80 -0.02
H -1.42 -1.00 2.27
H 1.40 -0.35 1.26
O -1.39 1.33 0.98
F 1.79 3.74 0.50
C 0.40 -0.07 1.58
H -0.41 1.92 -2.05
H 2.76 -0.63 -1.66
C 0.73 -0.64 -1.52
H 0.60 -0.47 -2.60
C 0.72 -2.72 0.09
C -1.11 1.12 -1.80
H 1.45 -2.60 -1.92
C 0.64 -2.15 -1.33
H 0.49 0.55 2.47

Structure: N[C@H]1CCCCC[C@]2(OC(F)(F)F)OCNC[C@@H]12